(AlN)16 clusters by shape (machine-learned potential, ±0.4 kcal/mol), computed

| shape | neighbours per atom | length × width × height (Å) | energy above the lowest of the shapes tried (kcal/mol) |
| --- | --- | --- | --- |
| hollow cage | 3.0 | 6.3 × 5.8 × 5.8 | 0.0 |
| stack of 4 rings of 8 atoms | 3.5 | 5.8 × 4.8 × 4.8 | 74.6 |
| block of 2 × 4 × 4 atoms | 4.0 | 5.9 × 5.9 × 2.2 | 100.8 |

Lowest (Å):
N (0.25, -0.25, 3.39); Al (-1.48, -0.13, 2.82); Al (0.34, 1.47, 2.81); N (-1.46, 1.67, 2.58); Al (1.28, -1.44, 2.53); N (-2.39, -1.35, 1.84); Al (-1.25, -2.63, 1.28); N (0.49, -2.85, 1.78); N (1.64, 2.22, 1.81); N (2.78, -0.82, 1.77); Al (2.78, 0.92, 1.25); Al (-2.00, 2.27, 0.98); Al (0.91, 3.03, 0.37); N (-0.87, 3.29, 0.05); Al (-3.12, -0.53, 0.40); N (-3.16, 1.26, 0.07); N (-1.01, -3.22, -0.43); N (-2.95, -1.03, -1.35); Al (-1.59, -2.13, -1.73); Al (0.76, -3.09, -0.01); Al (2.97, -1.14, -0.02); N (2.07, -2.35, -1.01); N (3.31, 0.60, -0.47); N (1.37, 2.79, -1.38); Al (2.29, 1.30, -1.76); Al (-0.44, 2.70, -1.62); Al (-2.65, 0.75, -1.60); N (-1.34, 1.50, -2.61); N (-0.41, -1.60, -2.96); Al (-0.20, 0.20, -3.17); Al (1.33, -1.53, -2.44); N (1.61, 0.19, -2.98)

* * *

(CdTe)24 clusters by shape (±1.7 kJ/mol)

| shape | neighbours per atom | length × width × height (Å) | energy above the lowest of the shapes tried (kJ/mol) |
| --- | --- | --- | --- |
| irregular | 3.3 | 15.9 × 8.6 × 8.4 | 0 |
| stack of 8 rings of 6 atoms | 3.8 | 20.6 × 6.2 × 5.4 | 389 |

Lowest (Å):
Cd 1.938 0.144 -0.456
Te -0.277 1.716 -0.836
Cd -2.236 2.995 2.122
Te -4.221 1.430 1.321
Cd -1.938 -0.112 0.300
Te -2.389 -2.795 0.405
Cd 0.277 -3.229 1.132
Te 2.616 -2.462 0.008
Te 3.633 1.623 1.284
Cd 1.074 2.528 1.606
Te -0.258 4.363 3.189
Cd -3.264 -0.202 3.251
Te -3.833 -2.081 5.107
Cd -2.287 -3.327 3.190
Te 0.026 -4.780 3.457
Cd 3.196 -0.915 2.325
Cd 3.652 0.077 6.148
Te 2.990 2.659 5.389
Cd 0.311 2.194 5.023
Te -0.171 -0.176 3.286
Cd -1.378 -0.881 5.773
Te 0.062 -2.582 7.560
Cd 1.156 -2.713 4.885
Te 3.844 -2.181 4.649
Te 4.029 0.330 8.882
Cd 2.614 2.593 8.134
Te 1.159 4.306 9.659
Cd -1.099 2.748 9.475
Te -1.828 1.834 6.831
Cd -1.553 -0.365 8.636
Te -0.167 0.035 11.088
Cd 1.843 -1.266 9.318
Cd 2.680 -0.952 12.725
Te 3.812 1.523 12.988
Cd 1.658 2.954 11.974
Te -3.339 3.383 10.946
Cd -3.898 0.714 11.237
Te -4.124 -1.275 9.334
Cd -2.373 -2.190 11.169
Te 3.043 -3.182 11.128
Te 1.200 -1.327 15.190
Cd 1.607 1.355 14.778
Te 0.196 3.648 14.317
Cd -2.007 2.495 13.251
Te -3.532 0.278 14.016
Cd -1.276 -1.248 14.069
Te -1.784 -3.981 13.099
Cd 0.694 -3.649 12.216

* * *

(NaI)18 clusters by shape (from a machine-learned potential, ±1.7 kJ/mol)

shape	neighbours per atom	length × width × height (Å)	energy above the lowest of the shapes tried (kJ/mol)
hollow cage	3.0	13.1 × 9.1 × 8.2	233
block of 3 × 3 × 4 atoms	4.2	9.6 × 6.6 × 6.6	0
block of 2 × 3 × 6 atoms	4.0	15.6 × 6.4 × 3.7	26
stack of 6 rings of 6 atoms	3.7	15.5 × 6.5 × 5.7	83
stack of 3 rings of 12 atoms	3.3	12.3 × 11.7 × 6.3	261

Lowest (Å):
36
Na18I18
Na      0.168      0.189      0.244
I      -0.123     -0.101      3.155
Na      0.055      0.076      6.332
I       0.005      0.029      9.343
I      -0.116      3.125     -0.217
Na     -0.028      3.122      3.028
I      -0.180      3.119      6.098
Na      0.044      3.119      9.226
Na      0.186      6.059      0.248
I      -0.106      6.347      3.159
Na      0.073      6.160      6.335
I       0.023      6.209      9.346
I       3.103     -0.110     -0.218
Na      3.100     -0.020      3.028
I       3.097     -0.178      6.099
Na      3.095      0.050      9.227
Na      3.113      3.117     -0.100
I       3.109      3.116      3.008
Na      3.107      3.108      6.257
I       3.104      3.110      9.408
I       3.122      6.345     -0.211
Na      3.118      6.254      3.033
I       3.116      6.396      6.103
Na      3.113      6.171      9.231
Na      6.038      0.173      0.249
I       6.322     -0.119      3.160
Na      6.140      0.060      6.336
I       6.185      0.010      9.348
I       6.341      3.107     -0.211
Na      6.245      3.105      3.034
I       6.394      3.101      6.104
Na      6.165      3.102      9.231
Na      6.055      6.043      0.254
I       6.342      6.328      3.165
Na      6.157      6.143      6.341
I       6.203      6.192      9.352